Conformers, calculated (gas phase, atoms numbered as in the SMILES, hydrogens last, from a machine-learned potential, ±0.4 kJ/mol)

**O[C@@H]1CC[C@H]([C@H]2CO2)CC1**

conformer	shape	energy above the lowest (kJ/mol)
1	H11-O1-C2-C3 178°; C4-C5-C6-C7 94°; O1 on C2 axial; C6 on C5 equatorial	0.00
2	H11-O1-C2-C3 -58°; C4-C5-C6-C7 -26°; O1 on C2 axial; C6 on C5 equatorial	3.57
3	H11-O1-C2-C3 67°; C4-C5-C6-C7 94°; O1 on C2 axial; C6 on C5 equatorial	3.97
4	H11-O1-C2-C3 177°; C4-C5-C6-C7 -143°; O1 on C2 axial; C6 on C5 equatorial	5.44
5	H11-O1-C2-C3 61°; C4-C5-C6-C7 -25°; O1 on C2 axial; C6 on C5 equatorial	7.58

**O[C@@H]1CC[C@@H]([C@H]2CO2)CC1**

conformer	shape	energy above the lowest (kJ/mol)
1	H11-O1-C2-C3 -56°; C4-C5-C6-C7 -143°; O1 on C2 equatorial; C6 on C5 equatorial	0.00
2	H11-O1-C2-C3 60°; C4-C5-C6-C7 -144°; O1 on C2 equatorial; C6 on C5 equatorial	1.15
3	H11-O1-C2-C3 178°; C4-C5-C6-C7 -18°; O1 on C2 equatorial; C6 on C5 equatorial	3.08
4	H11-O1-C2-C3 62°; C4-C5-C6-C7 -19°; O1 on C2 equatorial; C6 on C5 equatorial	4.47
5	H11-O1-C2-C3 -180°; C4-C5-C6-C7 120°; O1 on C2 axial; C6 on C5 axial	13.94

**O[C@@H]1CC[C@H](OC(F)(F)F)CC1**

conformer	shape	energy above the lowest (kJ/mol)
1	H13-O1-C2-C3 -59°; C4-C5-O6-C7 66°; C5-O6-C7-F8 42°; O1 on C2 axial; O6 on C5 equatorial	0.00
2	H13-O1-C2-C3 61°; C4-C5-O6-C7 104°; C5-O6-C7-F8 62°; O1 on C2 axial; O6 on C5 equatorial	0.92
3	H13-O1-C2-C3 -179°; C4-C5-O6-C7 -86°; C5-O6-C7-F8 167°; O1 on C2 axial; O6 on C5 equatorial	8.90
4	H13-O1-C2-C3 -49°; C4-C5-O6-C7 100°; C5-O6-C7-F8 -57°	19.90
5	H13-O1-C2-C3 53°; C4-C5-O6-C7 100°; C5-O6-C7-F8 63°	22.56

**O[C@@H]1CC[C@@H](OC(F)(F)F)CC1**

conformer	shape	energy above the lowest (kJ/mol)
1	H13-O1-C2-C3 -62°; C4-C5-O6-C7 -137°; C5-O6-C7-F8 62°; O1 on C2 axial; O6 on C5 axial	0.00
2	H13-O1-C2-C3 -58°; C4-C5-O6-C7 -101°; C5-O6-C7-F8 -62°; O1 on C2 equatorial; O6 on C5 equatorial	1.29
3	H13-O1-C2-C3 -177°; C4-C5-O6-C7 -173°; C5-O6-C7-F8 41°; O1 on C2 axial; O6 on C5 axial	2.26
4	H13-O1-C2-C3 63°; C4-C5-O6-C7 -132°; C5-O6-C7-F8 -57°; O1 on C2 equatorial; O6 on C5 equatorial	2.68
5	H13-O1-C2-C3 -59°; C4-C5-O6-C7 -67°; C5-O6-C7-F8 79°; O1 on C2 equatorial; O6 on C5 equatorial	4.48